Electron affinities of radicals, calculated (gas phase, 298.15 K, ±0.02 eV)

radical: anion | electron affinity (eV)
N[CH]C=O: N[CH-]C=O | 1.083
[NH]CC=O: [NH-]CC=O | 1.344
C#CCCC[O]: C#CCCC[O-] | 2.049
[O]Cc1ccc(O)c(C2CC2)c1: [O-]Cc1ccc(O)c(C2CC2)c1 | 2.130
O=C(O)[CH]C=C=CCOc1ccccc1: O=C(O)[CH-]C=C=CCOc1ccccc1 | 2.136
[CH2]C(=O)OC1COC(O)C1: [CH2-]C(=O)OC1COC(O)C1 | 2.191
O=Cc1cccc(NC(=O)[CH]Cl)c1: O=Cc1cccc(NC(=O)[CH-]Cl)c1 | 2.336
[O]c1ccc(CO)cc1C1CC1: [O-]c1ccc(CO)cc1C1CC1 | 2.410
CC(=O)OC1COC([O])C1: CC(=O)OC1COC([O-])C1 | 2.568
[CH2]C(=O)Nc1nc(C(=O)O)cc([N+](=O)[O-])n1: [CH2-]C(=O)Nc1nc(C(=O)O)cc([N+](=O)[O-])n1 | 2.829
[C]#CCCCO: [C-]#CCCCO | 3.273
O=Cc1cccc([N]C(=O)CCl)c1: O=Cc1cccc([N-]C(=O)CCl)c1 | 3.318
[O]C(=O)CC=C=CCOc1ccccc1: O=C([O-])CC=C=CCOc1ccccc1 | 3.811
CC(=O)[N]c1nc(C(=O)O)cc([N+](=O)[O-])n1: CC(=O)[N-]c1nc(C(=O)O)cc([N+](=O)[O-])n1 | 4.206
CC(=O)Nc1nc(C([O])=O)cc([N+](=O)[O-])n1: CC(=O)Nc1nc(C(=O)[O-])cc([N+](=O)[O-])n1 | 4.546